# Conformers, calculated (isolated molecules, atoms numbered as in the SMILES, hydrogens last, machine-learned potential, ±0.1 kcal/mol)

## CCC/C=C/c1ccc(OC)cc1

conformer: shape | ΔE (kcal/mol)
- 1: C1-C2-C3-C4 -65°; C2-C3-C4-C5 118°; C4-C5-C6-C7 4°; C8-C9-O10-C11 180° | 0.00
- 2: C1-C2-C3-C4 -177°; C2-C3-C4-C5 -113°; C4-C5-C6-C7 -167°; C8-C9-O10-C11 1° | 0.06
- 3: C1-C2-C3-C4 -178°; C2-C3-C4-C5 -118°; C4-C5-C6-C7 -168°; C8-C9-O10-C11 179° | 0.21
- 4: C1-C2-C3-C4 179°; C2-C3-C4-C5 118°; C4-C5-C6-C7 12°; C8-C9-O10-C11 -1° | 0.21
- 5: C1-C2-C3-C4 -64°; C2-C3-C4-C5 -113°; C4-C5-C6-C7 -178°; C8-C9-O10-C11 0° | 0.52

## CCC/C=C\c1ccc(OC)cc1

- 1: C1-C2-C3-C4 -180°; C2-C3-C4-C5 -109°; C4-C5-C6-C7 -142°; C8-C9-O10-C11 180° | 0.00
- 2: C1-C2-C3-C4 179°; C2-C3-C4-C5 138°; C4-C5-C6-C7 -144°; C8-C9-O10-C11 -179° | 0.10
- 3: C1-C2-C3-C4 180°; C2-C3-C4-C5 138°; C4-C5-C6-C7 -145°; C8-C9-O10-C11 0° | 0.13
- 4: C1-C2-C3-C4 65°; C2-C3-C4-C5 -135°; C4-C5-C6-C7 -38°; C8-C9-O10-C11 -179° | 0.17
- 5: C1-C2-C3-C4 68°; C2-C3-C4-C5 -118°; C4-C5-C6-C7 -46°; C8-C9-O10-C11 177° | 0.41

## CCC/C=C/c1ccccc1

- 1: C1-C2-C3-C4 66°; C2-C3-C4-C5 -119°; C4-C5-C6-C7 -170° | 0.00
- 2: C1-C2-C3-C4 -178°; C2-C3-C4-C5 -118°; C4-C5-C6-C7 -11° | 0.01
- 3: C1-C2-C3-C4 65°; C2-C3-C4-C5 -117°; C4-C5-C6-C7 169° | 0.02
- 4: C1-C2-C3-C4 180°; C2-C3-C4-C5 0°; C4-C5-C6-C7 12° | 0.43
- 5: C1-C2-C3-C4 -64°; C2-C3-C4-C5 -113°; C4-C5-C6-C7 -12° | 0.54

## CCC/C=C\c1ccccc1

- 1: C1-C2-C3-C4 -179°; C2-C3-C4-C5 -109°; C4-C5-C6-C7 -141° | 0.00
- 2: C1-C2-C3-C4 65°; C2-C3-C4-C5 -134°; C4-C5-C6-C7 -40° | 0.16
- 3: C1-C2-C3-C4 -61°; C2-C3-C4-C5 -108°; C4-C5-C6-C7 -142° | 0.59

## CN(C)/C=C/C[C@H]1CO1

- 1: C1-N2-C4-C5 -9°; C4-C5-C6-C7 -124°; C5-C6-C7-C8 -143° | 0.00
- 2: C1-N2-C4-C5 146°; C4-C5-C6-C7 120°; C5-C6-C7-C8 92° | 0.00
- 3: C1-N2-C4-C5 -9°; C4-C5-C6-C7 112°; C5-C6-C7-C8 -28° | 0.01
- 4: C1-N2-C4-C5 9°; C4-C5-C6-C7 115°; C5-C6-C7-C8 -147° | 0.57
- 5: C1-N2-C4-C5 -9°; C4-C5-C6-C7 -101°; C5-C6-C7-C8 -14° | 0.65

## CN(C)/C=C/CCC(=O)O

- 1: C1-N2-C4-C5 145°; C4-C5-C6-C7 108°; C5-C6-C7-C8 -69°; C6-C7-C8-O9 -33°; C7-C8-O10-H23 178° | 0.00
- 2: C1-N2-C4-C5 8°; C4-C5-C6-C7 -110°; C5-C6-C7-C8 -65°; C6-C7-C8-O9 -14°; C7-C8-O10-H23 178° | 0.18
- 3: C1-N2-C4-C5 -8°; C4-C5-C6-C7 -118°; C5-C6-C7-C8 -66°; C6-C7-C8-O9 -12°; C7-C8-O10-H23 178° | 0.19
- 4: C1-N2-C4-C5 8°; C4-C5-C6-C7 -113°; C5-C6-C7-C8 -178°; C6-C7-C8-O9 3°; C7-C8-O10-H23 -180° | 0.50
- 5: C1-N2-C4-C5 -145°; C4-C5-C6-C7 -122°; C5-C6-C7-C8 -179°; C6-C7-C8-O9 -5°; C7-C8-O10-H23 179° | 0.51